Electron affinities of radicals, computed (isolated molecules, 298.15 K, machine-learned potential, ±3 kJ/mol):

radical: anion | electron affinity (kJ/mol)
[CH2]C(=O)COC(=O)Cc1ccc(C(F)(F)F)cc1: [CH2-]C(=O)COC(=O)Cc1ccc(C(F)(F)F)cc1 | 243.1
CC(=O)[CH]OC(=O)Cc1ccc(C(F)(F)F)cc1: CC(=O)[CH-]OC(=O)Cc1ccc(C(F)(F)F)cc1 | 224.0
CC(=O)COC(=O)[CH]c1ccc(C(F)(F)F)cc1: CC(=O)COC(=O)[CH-]c1ccc(C(F)(F)F)cc1 | 266.3